Computed positions (Å), a relaxed molecule. Atoms in the order of the SMILES, hydrogens last

# C=CCO[SiH2]C(F)(F)F

Bonds of each atom but hydrogen, with their lengths:
C1: C2 1.329, H10 1.080, H11 1.080
C2: C1 1.329, C3 1.494, H12 1.083
C3: C2 1.494, O4 1.421, H13 1.095, H14 1.093
O4: C3 1.421, Si5 1.619
Si5: O4 1.619, C6 1.923, H15 1.463, H16 1.473
C6: Si5 1.923, F7 1.348, F8 1.352, F9 1.343
F7: C6 1.348
F8: C6 1.352
F9: C6 1.343

C1: at (-0.093, -2.458, -1.632)
C2: at (-0.649, -2.193, -0.454)
C3: at (-0.452, -0.924, 0.309)
O4: at (0.384, -0.029, -0.411)
Si5: at (1.131, 1.249, 0.245)
C6: at (-0.170, 2.549, 0.805)
F7: at (0.418, 3.644, 1.327)
F8: at (-0.988, 2.057, 1.763)
F9: at (-0.963, 2.971, -0.194)
H10: at (0.555, -1.740, -2.113)
H11: at (-0.280, -3.395, -2.135)
H12: at (-1.302, -2.914, 0.022)
H13: at (-0.010, -1.148, 1.286)
H14: at (-1.419, -0.448, 0.492)
H15: at (1.966, 1.875, -0.781)
H16: at (1.869, 0.907, 1.473)